Bond lengths and angles (computed, isolated molecules, atoms numbered as in the SMILES, hydrogens last)

**CCOCOCB(O)O**

| bond | length (Å) |
| --- | --- |
| C1-C2 | 1.508 |
| C2-O3 | 1.422 |
| O3-C4 | 1.392 |
| C4-O5 | 1.401 |
| O5-C6 | 1.431 |
| C6-B7 | 1.578 |
| B7-O8 | 1.358 |
| B7-O9 | 1.359 |
| C1-H10 | 1.089 |
| C1-H11 | 1.088 |
| C1-H12 | 1.088 |
| C2-H13 | 1.095 |
| C2-H14 | 1.092 |
| C4-H15 | 1.092 |
| C4-H16 | 1.093 |
| C6-H17 | 1.093 |
| C6-H18 | 1.096 |
| O8-H19 | 0.962 |
| O9-H20 | 0.959 |

| angle | value (degrees) |
| --- | --- |
| C1-C2-O3 | 107.9 |
| C2-O3-C4 | 113.0 |
| O3-C4-O5 | 113.3 |
| C4-O5-C6 | 113.0 |
| O5-C6-B7 | 107.8 |
| C6-B7-O8 | 120.5 |
| C6-B7-O9 | 119.1 |
| O8-B7-O9 | 120.4 |

**CC(=O)N[C@@H]1C[C@@]2(C)C[C@@H]2O[C@H]1S(=O)(=O)C1CCCCCCC1**

| bond | length (Å) |
| --- | --- |
| C1-C2 | 1.505 |
| C2=O3 | 1.220 |
| C2-N4 | 1.365 |
| N4-C5 | 1.449 |
| C5-C6 | 1.575 |
| C6-C7 | 1.514 |
| C7-C8 | 1.523 |
| C7-C9 | 1.531 |
| C9-C10 | 1.500 |
| C10-O11 | 1.408 |
| O11-C12 | 1.443 |
| C12-S13 | 1.819 |
| S13=O14 | 1.441 |
| S13=O15 | 1.442 |
| S13-C16 | 1.790 |
| C16-C17 | 1.530 |
| C17-C18 | 1.535 |
| C18-C19 | 1.526 |
| C19-C20 | 1.530 |
| C20-C21 | 1.533 |
| C21-C22 | 1.538 |
| C22-C23 | 1.534 |
| C12-C5 | 1.585 |
| C23-C16 | 1.533 |
| C10-C7 | 1.481 |
| C1-H24 | 1.084 |
| C1-H25 | 1.090 |
| C1-H26 | 1.088 |
| N4-H27 | 1.006 |
| C5-H28 | 1.088 |
| C6-H29 | 1.090 |
| C6-H30 | 1.088 |
| C8-H31 | 1.087 |
| C8-H32 | 1.091 |
| C8-H33 | 1.090 |
| C9-H34 | 1.079 |
| C9-H35 | 1.081 |
| C10-H36 | 1.085 |
| C12-H37 | 1.088 |
| C16-H38 | 1.090 |
| C17-H39 | 1.091 |
| C17-H40 | 1.090 |
| C18-H41 | 1.090 |
| C18-H42 | 1.088 |
| C19-H43 | 1.093 |
| C19-H44 | 1.093 |
| C20-H45 | 1.093 |
| C20-H46 | 1.092 |
| C21-H47 | 1.091 |
| C21-H48 | 1.094 |
| C22-H49 | 1.091 |
| C22-H50 | 1.094 |
| C23-H51 | 1.091 |
| C23-H52 | 1.089 |

| angle | value (degrees) |
| --- | --- |
| C1-C2-O3 | 123.1 |
| C1-C2-N4 | 114.6 |
| O3-C2-N4 | 122.2 |
| C2-N4-C5 | 122.6 |
| N4-C5-C6 | 113.4 |
| N4-C5-C12 | 110.0 |
| C6-C5-C12 | 115.5 |
| C5-C6-C7 | 103.3 |
| C6-C7-C8 | 112.4 |
| C6-C7-C9 | 137.9 |
| C6-C7-C10 | 105.9 |
| C8-C7-C9 | 109.1 |
| C8-C7-C10 | 116.1 |
| C9-C7-C10 | 59.7 |

**CC(=O)N[C@@H]1C[C@]2(C)C[C@@H]2O[C@@H]1S(=O)(=O)C1CCCCCCC1**

| bond | length (Å) |
| --- | --- |
| C1-C2 | 1.508 |
| C2=O3 | 1.220 |
| C2-N4 | 1.363 |
| N4-C5 | 1.453 |
| C5-C6 | 1.534 |
| C6-C7 | 1.516 |
| C7-C8 | 1.508 |
| C7-C9 | 1.509 |
| C9-C10 | 1.500 |
| C10-O11 | 1.413 |
| O11-C12 | 1.404 |
| C12-S13 | 1.804 |
| S13=O14 | 1.436 |
| S13=O15 | 1.440 |
| S13-C16 | 1.792 |
| C16-C17 | 1.535 |
| C17-C18 | 1.535 |
| C18-C19 | 1.525 |
| C19-C20 | 1.529 |
| C20-C21 | 1.533 |
| C21-C22 | 1.538 |
| C22-C23 | 1.536 |
| C12-C5 | 1.524 |
| C23-C16 | 1.529 |
| C10-C7 | 1.502 |
| C1-H24 | 1.088 |
| C1-H25 | 1.089 |
| C1-H26 | 1.085 |
| N4-H27 | 1.009 |
| C5-H28 | 1.092 |
| C6-H29 | 1.089 |
| C6-H30 | 1.094 |
| C8-H31 | 1.091 |
| C8-H32 | 1.091 |
| C8-H33 | 1.090 |
| C9-H34 | 1.080 |
| C9-H35 | 1.079 |
| C10-H36 | 1.082 |
| C12-H37 | 1.096 |
| C16-H38 | 1.091 |
| C17-H39 | 1.090 |
| C17-H40 | 1.090 |
| C18-H41 | 1.089 |
| C18-H42 | 1.088 |
| C19-H43 | 1.093 |
| C19-H44 | 1.093 |
| C20-H45 | 1.091 |
| C20-H46 | 1.093 |
| C21-H47 | 1.091 |
| C21-H48 | 1.094 |
| C22-H49 | 1.091 |
| C22-H50 | 1.094 |
| C23-H51 | 1.092 |
| C23-H52 | 1.091 |

| angle | value (degrees) |
| --- | --- |
| C1-C2-O3 | 122.6 |
| C1-C2-N4 | 115.1 |
| O3-C2-N4 | 122.3 |
| C2-N4-C5 | 119.1 |
| N4-C5-C6 | 112.9 |
| N4-C5-C12 | 110.5 |
| C6-C5-C12 | 106.5 |
| C5-C6-C7 | 114.7 |
| C6-C7-C8 | 114.1 |
| C6-C7-C9 | 120.6 |
| C6-C7-C10 | 118.4 |
| C8-C7-C9 | 116.6 |
| C8-C7-C10 | 116.8 |
| C9-C7-C10 | 59.8 |

**CC(=O)N[C@@H]1C[C@]2(C)C[C@@H]2O[C@H]1S(=O)(=O)C1CCCCCCC1**

| bond | length (Å) |
| --- | --- |
| C1-C2 | 1.509 |
| C2=O3 | 1.220 |
| C2-N4 | 1.362 |
| N4-C5 | 1.450 |
| C5-C6 | 1.528 |
| C6-C7 | 1.516 |
| C7-C8 | 1.505 |
| C7-C9 | 1.508 |
| C9-C10 | 1.496 |
| C10-O11 | 1.409 |
| O11-C12 | 1.401 |
| C12-S13 | 1.814 |
| S13=O14 | 1.439 |
| S13=O15 | 1.444 |
| S13-C16 | 1.793 |
| C16-C17 | 1.537 |
| C17-C18 | 1.532 |
| C18-C19 | 1.525 |
| C19-C20 | 1.525 |
| C20-C21 | 1.533 |
| C21-C22 | 1.536 |
| C22-C23 | 1.531 |
| C12-C5 | 1.546 |
| C23-C16 | 1.530 |
| C10-C7 | 1.498 |
| C1-H24 | 1.088 |
| C1-H25 | 1.089 |
| C1-H26 | 1.085 |
| N4-H27 | 1.005 |
| C5-H28 | 1.091 |
| C6-H29 | 1.087 |
| C6-H30 | 1.090 |
| C8-H31 | 1.090 |
| C8-H32 | 1.091 |
| C8-H33 | 1.091 |
| C9-H34 | 1.080 |
| C9-H35 | 1.080 |
| C10-H36 | 1.081 |
| C12-H37 | 1.088 |
| C16-H38 | 1.096 |
| C17-H39 | 1.089 |
| C17-H40 | 1.091 |
| C18-H41 | 1.093 |
| C18-H42 | 1.093 |
| C19-H43 | 1.092 |
| C19-H44 | 1.092 |
| C20-H45 | 1.093 |
| C20-H46 | 1.093 |
| C21-H47 | 1.091 |
| C21-H48 | 1.090 |
| C22-H49 | 1.093 |
| C22-H50 | 1.091 |
| C23-H51 | 1.090 |
| C23-H52 | 1.091 |

| angle | value (degrees) |
| --- | --- |
| C1-C2-O3 | 122.4 |
| C1-C2-N4 | 115.0 |
| O3-C2-N4 | 122.6 |
| C2-N4-C5 | 122.8 |
| N4-C5-C6 | 115.1 |
| N4-C5-C12 | 111.1 |
| C6-C5-C12 | 108.6 |
| C5-C6-C7 | 106.4 |
| C6-C7-C8 | 116.4 |
| C6-C7-C9 | 119.0 |
| C6-C7-C10 | 112.0 |
| C8-C7-C9 | 118.9 |
| C8-C7-C10 | 118.3 |
| C9-C7-C10 | 59.7 |

**CN(CC(=O)Nc1ccccc1)c1cnc(Br)[nH]1**

| bond | length (Å) |
| --- | --- |
| C1-N2 | 1.458 |
| N2-C3 | 1.462 |
| C3-C4 | 1.526 |
| C4=O5 | 1.215 |
| C4-N6 | 1.361 |
| N6-C7 | 1.408 |
| C7:C8 | 1.394 |
| C8:C9 | 1.392 |
| C9:C10 | 1.389 |
| C10:C11 | 1.391 |
| C11:C12 | 1.386 |
| N2-C13 | 1.402 |
| C13:C14 | 1.369 |
| C14:N15 | 1.387 |
| N15:C16 | 1.296 |
| C16-Br17 | 1.860 |
| C16:N18 | 1.363 |
| C12:C7 | 1.397 |
| N18:C13 | 1.380 |
| C1-H19 | 1.087 |
| C1-H20 | 1.096 |
| C1-H21 | 1.087 |
| C3-H22 | 1.093 |
| C3-H23 | 1.090 |
| N6-H24 | 1.011 |
| C8-H25 | 1.077 |
| C9-H26 | 1.081 |
| C10-H27 | 1.080 |
| C11-H28 | 1.081 |
| C12-H29 | 1.083 |
| C14-H30 | 1.074 |
| N18-H31 | 1.005 |

| angle | value (degrees) |
| --- | --- |
| C1-N2-C3 | 113.0 |
| C1-N2-C13 | 111.6 |
| C3-N2-C13 | 113.7 |
| N2-C3-C4 | 114.3 |
| C3-C4-O5 | 120.5 |
| C3-C4-N6 | 113.5 |
| O5-C4-N6 | 126.0 |
| C4-N6-C7 | 128.9 |
| N6-C7-C8 | 123.1 |
| N6-C7-C12 | 116.9 |
| C8-C7-C12 | 120.0 |
| C7-C8-C9 | 119.0 |
| C8-C9-C10 | 121.3 |
| C9-C10-C11 | 119.3 |

**COC(CCN)(OC)C1CC1**

| bond | length (Å) |
| --- | --- |
| C1-O2 | 1.417 |
| O2-C3 | 1.411 |
| C3-C4 | 1.526 |
| C4-C5 | 1.518 |
| C5-N6 | 1.464 |
| C3-O7 | 1.415 |
| O7-C8 | 1.417 |
| C3-C9 | 1.512 |
| C9-C10 | 1.503 |
| C10-C11 | 1.499 |
| C11-C9 | 1.503 |
| C1-H12 | 1.090 |
| C1-H13 | 1.092 |
| C1-H14 | 1.086 |
| C4-H15 | 1.090 |
| C4-H16 | 1.092 |
| C5-H17 | 1.094 |
| C5-H18 | 1.091 |
| N6-H19 | 1.011 |
| N6-H20 | 1.012 |
| C8-H21 | 1.090 |
| C8-H22 | 1.086 |
| C8-H23 | 1.091 |
| C9-H24 | 1.082 |
| C10-H25 | 1.080 |
| C10-H26 | 1.079 |
| C11-H27 | 1.080 |
| C11-H28 | 1.079 |

| angle | value (degrees) |
| --- | --- |
| C1-O2-C3 | 115.0 |
| O2-C3-C4 | 112.7 |
| O2-C3-O7 | 110.9 |
| O2-C3-C9 | 106.4 |
| C4-C3-O7 | 103.5 |
| C4-C3-C9 | 112.0 |
| O7-C3-C9 | 111.4 |
| C3-C4-C5 | 114.8 |
| C4-C5-N6 | 109.1 |
| C3-O7-C8 | 115.6 |
| C3-C9-C10 | 121.3 |
| C3-C9-C11 | 121.8 |
| C10-C9-C11 | 59.8 |
| C9-C10-C11 | 60.1 |